# Proton affinities, computed (gas phase, 298.15 K, machine-learned potential, ±1.7 kJ/mol)

## BrCNCBr

ion formed    atom  proton affinity (kJ/mol)
BrC[NH2+]CBr  N     839

## COCCCl

ion formed  atom  proton affinity (kJ/mol)
C[OH+]CCCl  O     805

## CC(=O)CNC(=O)CF

ion formed           atom  proton affinity (kJ/mol)
CC(=O)CNC(=[OH+])CF  O     867